Electron affinities of radicals (calculated, isolated molecules, 298.15 K, from a machine-learned potential, ±0.5 kcal/mol)

radical: anion, electron affinity (kcal/mol)
- [NH]Cc1ccc(Br)nn1: [NH-]Cc1ccc(Br)nn1, 35.6